# Conformers of C#C[C@H]1N[C@@H]1CC, calculated (isolated molecules, atoms numbered as in the SMILES, hydrogens last, ±0.4 kJ/mol)

conformer: shape; relative energy (kJ/mol)
1: N4-C5-C6-C7 80°; 0.0
2: N4-C5-C6-C7 -157°; 0.9
3: N4-C5-C6-C7 -44°; 3.4
4: N4-C5-C6-C7 -161°; 7.9
5: N4-C5-C6-C7 78°; 8.2